Heats of reaction (calculated, isolated molecules, 298.15 K, ±3 kJ/mol)

| reaction | ΔH (kJ/mol) | ΔG (kJ/mol) | log10 K |
| --- | --- | --- | --- |
| CC(=NO)C(=O)OCc1ccccc1 + water (O) = CC(=O)C(=O)OCc1ccccc1 + hydroxylamine (NO) | 59.8 | 52.3 | -9.2 |
| acetone (CC(C)=O) + O=COCc1ccccc1 = CC(=O)C(=O)OCc1ccccc1 + methane (C) | -4.9 | 5.5 | -1.0 |
| CC(=O)C(=O)OCc1ccccc1Cl + hydrogen chloride (Cl) = CC(=O)C(=O)OCc1ccccc1 + chlorine (ClCl) | 123.4 | 121.7 | -21.3 |
| O=C(CCl)C(=O)OCc1ccccc1 + hydrogen chloride (Cl) = CC(=O)C(=O)OCc1ccccc1 + chlorine (ClCl) | 97.9 | 94.0 | -16.5 |
| CC(=O)C(C)(C)C1CCC(Cl)(N(C)CS(N)(=O)=O)CC([Si](C)(C)C)C1 + hydrogen chloride (Cl) = CC(=O)C(C)(C)C1CCC(N(C)CS(N)(=O)=O)CC([Si](C)(C)C)C1 + chlorine (ClCl) | 143.0 | 137.2 | -24.0 |
| ethane (CC) + CN(CS(N)(=O)=O)C1CCC(C(C)(C)C=O)CC([Si](C)(C)C)C1 = CC(=O)C(C)(C)C1CCC(N(C)CS(N)(=O)=O)CC([Si](C)(C)C)C1 + methane (C) | -38.8 | -33.4 | 5.9 |
| COC(C)(O)C(C)(C)C1CCC(N(C)CS(N)(=O)=O)CC([Si](C)(C)C)C1 = CC(=O)C(C)(C)C1CCC(N(C)CS(N)(=O)=O)CC([Si](C)(C)C)C1 + methanol (CO) | 6.6 | -56.2 | 9.8 |
| CN=C(C)C(C)(C)c1ccncc1 + water (O) = CC(=O)C(C)(C)c1ccncc1 + methylamine (CN) | 3.4 | -2.6 | 0.5 |
| CC(O)(C#N)C(C)(C)c1ccncc1 = CC(=O)C(C)(C)c1ccncc1 + hydrogen cyanide (C#N) | 40.9 | -10.5 | 1.8 |
| CC(=O)C(C)(C)c1ccncc1[N+](=O)[O-] + water (O) = CC(=O)C(C)(C)c1ccncc1 + nitric acid (O[N+](=O)[O-]) | 102.2 | 91.5 | -16.0 |
| CC(O)(O)C(C)(C)c1ccncc1 = CC(=O)C(C)(C)c1ccncc1 + water (O) | 17.9 | -34.7 | 6.1 |